**Conformers, computed (isolated molecules, atoms numbered as in the SMILES, hydrogens last, machine-learned potential, ±0.1 kcal/mol)**

**C[S@](=O)C=C=CC(F)(F)F**

conformer	shape	energy above the lowest (kcal/mol)
1	C1-S2-C4-C5 -113°; C5-C6-C7-F8 -123°	0.00
2	C1-S2-C4-C5 120°; C5-C6-C7-F8 0°	0.43
3	C1-S2-C4-C5 -3°; C5-C6-C7-F8 121°	0.57

**CCC(F)(F)[C@H](O)CC1(O)CNCNC1**

conformer	shape	energy above the lowest (kcal/mol)
1	C1-C2-C3-F4 -63°; C2-C3-C6-O7 179°; C3-C6-O7-H22 -84°; C3-C6-C8-C9 69°; C6-C8-C9-O10 38°; C8 on C9 equatorial; O10 on C9 axial; hydrogen bond O7-H···O10 1.89 Å; hydrogen bond O10-H···N12 2.14 Å	0.00
2	C1-C2-C3-F4 -168°; C2-C3-C6-O7 -62°; C3-C6-O7-H22 75°; C3-C6-C8-C9 -155°; C6-C8-C9-O10 70°; C8 on C9 axial; O10 on C9 equatorial	3.35
3	C1-C2-C3-F4 -61°; C2-C3-C6-O7 -171°; C3-C6-O7-H22 41°; C3-C6-C8-C9 -172°; C6-C8-C9-O10 156°; C8 on C9 axial; O10 on C9 equatorial; hydrogen bond N12-H···O7 2.13 Å	3.76
4	C1-C2-C3-F4 -178°; C2-C3-C6-O7 178°; C3-C6-O7-H22 46°; C3-C6-C8-C9 66°; C6-C8-C9-O10 43°; C8 on C9 axial; O10 on C9 equatorial; hydrogen bond O10-H···O7 1.89 Å	3.78
5	C1-C2-C3-F4 178°; C2-C3-C6-O7 -55°; C3-C6-O7-H22 -66°; C3-C6-C8-C9 -176°; C6-C8-C9-O10 -58°; hydrogen bond O10-H···O7 1.99 Å	4.48

**N[C@H](N[C@H]1CO1)C(=O)O**

conformer	shape	energy above the lowest (kcal/mol)
1	H10-N1-C2-N3 -83°; N1-C2-N3-C4 81°; C2-N3-C4-C5 -154°; N1-C2-C7-O8 159°; C2-C7-O9-H17 7°; hydrogen bond O9-H···N1 1.94 Å	0.00
2	H10-N1-C2-N3 69°; N1-C2-N3-C4 72°; C2-N3-C4-C5 -144°; N1-C2-C7-O8 52°; C2-C7-O9-H17 -178°	0.69
3	H10-N1-C2-N3 -58°; N1-C2-N3-C4 71°; C2-N3-C4-C5 -147°; N1-C2-C7-O8 -117°; C2-C7-O9-H17 -180°	1.66
4	H10-N1-C2-N3 -51°; N1-C2-N3-C4 73°; C2-N3-C4-C5 -144°; N1-C2-C7-O8 107°; C2-C7-O9-H17 176°	1.89
5	H10-N1-C2-N3 50°; N1-C2-N3-C4 -48°; C2-N3-C4-C5 -102°; N1-C2-C7-O8 160°; C2-C7-O9-H17 7°; hydrogen bond N1-H···O6 2.29 Å; hydrogen bond O9-H···N1 2.00 Å	2.03

**FC(F)(F)[C@H]1CCC[C@H](/N=N/[C@@H]2CN[C@@H]3CCCCC[C@@H]3NC2)C1**

conformer	shape	energy above the lowest (kcal/mol)
1	F1-C2-C5-C6 -64°; C8-C9-N10-N11 113°; N10-N11-C12-C13 -118°; C2 on C5 axial; N10 on C9 equatorial	0.00
2	F1-C2-C5-C6 57°; C8-C9-N10-N11 -6°; N10-N11-C12-C13 -120°; C2 on C5 axial; N10 on C9 equatorial	1.22
3	F1-C2-C5-C6 176°; C8-C9-N10-N11 118°; N10-N11-C12-C13 45°; C2 on C5 axial; N10 on C9 equatorial	1.35
4	F1-C2-C5-C6 57°; C8-C9-N10-N11 -79°; N10-N11-C12-C13 -104°; C2 on C5 axial; N10 on C9 equatorial	1.53
5	F1-C2-C5-C6 58°; C8-C9-N10-N11 123°; N10-N11-C12-C13 -108°; C2 on C5 equatorial; N10 on C9 axial	3.22

**OC[C@]12CCCC[C@H]1CCCC[C@H]2OC[C@H]1O[C@H]2CCS[C@H]2CS1**

conformer	shape	energy above the lowest (kcal/mol)
1	H25-O1-C2-C3 -55°; O1-C2-C3-C4 -37°; C12-C13-O14-C15 -70°; C13-O14-C15-C16 -151°; O14-C15-C16-O17 -177°; C2 on C3 axial; C13 on C3 equatorial; C9 on C8 axial; C15 on C16 equatorial; C19 on C18 equatorial; S21 on C22 axial; hydrogen bond O1-H···O14 2.00 Å	0.00
2	H25-O1-C2-C3 63°; O1-C2-C3-C4 -55°; C12-C13-O14-C15 -79°; C13-O14-C15-C16 -150°; O14-C15-C16-O17 71°	3.22
3	H25-O1-C2-C3 -55°; O1-C2-C3-C4 -37°; C12-C13-O14-C15 -89°; C13-O14-C15-C16 -177°; O14-C15-C16-O17 51°; hydrogen bond O1-H···O17 2.18 Å; hydrogen bond O1-H···O14 2.03 Å	3.86
4	H25-O1-C2-C3 -61°; O1-C2-C3-C4 -37°; C12-C13-O14-C15 -78°; C13-O14-C15-C16 168°; O14-C15-C16-O17 -72°; hydrogen bond O1-H···O14 2.06 Å	5.29
5	H25-O1-C2-C3 71°; O1-C2-C3-C4 -54°; C12-C13-O14-C15 -62°; C13-O14-C15-C16 -67°; O14-C15-C16-O17 84°; C2 on C3 axial; C13 on C3 equatorial; C9 on C8 axial; C15 on C16 equatorial; C19 on C18 equatorial; S21 on C22 axial	5.86